**Electron affinities of radicals (calculated, isolated molecules, 298.15 K, ±0.5 kcal/mol)**

radical,anion,electron affinity (kcal/mol)
CC(C)(C)CO[CH]C=O,CC(C)(C)CO[CH-]C=O,36.0
FC(F)COC1C[N]1,FC(F)COC1C[N-]1,41.0
C=CCC(F)C[O],C=CCC(F)C[O-],52.1